## Computed conformers of CC[C@]1(NC(=O)C2CCC2)CO[C@H](NC(C)=O)C[C@H](OC)C1 (isolated molecules, atoms numbered as in the SMILES, hydrogens last, from a machine-learned potential, ±0.1 kcal/mol)

conformer	shape	energy above the lowest (kcal/mol)
1	C1-C2-C3-N4 41°; C2-C3-N4-C5 58°; C3-N4-C5-O6 -6°; N4-C5-C7-C8 -156°; O12-C13-N14-C15 153°	0.00
2	C1-C2-C3-N4 -61°; C2-C3-N4-C5 -63°; C3-N4-C5-O6 6°; N4-C5-C7-C8 126°; O12-C13-N14-C15 160°	0.15
3	C1-C2-C3-N4 -59°; C2-C3-N4-C5 -62°; C3-N4-C5-O6 4°; N4-C5-C7-C8 163°; O12-C13-N14-C15 159°	1.01
4	C1-C2-C3-N4 -53°; C2-C3-N4-C5 -58°; C3-N4-C5-O6 -2°; N4-C5-C7-C8 127°; O12-C13-N14-C15 155°	2.59
5	C1-C2-C3-N4 -60°; C2-C3-N4-C5 -67°; C3-N4-C5-O6 14°; N4-C5-C7-C8 -1°; O12-C13-N14-C15 -78°	2.78